**Conformers of CO[C@H](C#N)CCCl, calculated (isolated molecules, atoms numbered as in the SMILES, hydrogens last, from a machine-learned potential, ±0.004 eV)**

conformer	shape	ΔE (eV)
1	C1-O2-C3-C4 -68°; O2-C3-C6-C7 -60°; C3-C6-C7-Cl8 -63°	0.000
2	C1-O2-C3-C4 -67°; O2-C3-C6-C7 179°; C3-C6-C7-Cl8 63°	0.029
3	C1-O2-C3-C4 -65°; O2-C3-C6-C7 60°; C3-C6-C7-Cl8 180°	0.054
4	C1-O2-C3-C4 -65°; O2-C3-C6-C7 -61°; C3-C6-C7-Cl8 -177°	0.071
5	C1-O2-C3-C4 59°; O2-C3-C6-C7 -55°; C3-C6-C7-Cl8 -65°	0.095

16
CO[C@H](C#N)CCCl conformer 1, 0.000 eV
C 0.421 -1.923 -1.132
O 0.562 -0.960 -0.100
C 0.062 0.300 -0.463
C 0.888 0.911 -1.528
N 1.542 1.378 -2.360
C 0.062 1.184 0.773
C -0.793 0.614 1.884
Cl -2.514 0.528 1.399
H 0.996 -1.637 -2.016
H 0.803 -2.859 -0.739
H -0.630 -2.042 -1.406
H -0.959 0.207 -0.851
H -0.285 2.180 0.500
H 1.088 1.270 1.136
H -0.490 -0.396 2.137
H -0.752 1.245 2.765

16
CO[C@H](C#N)CCCl conformer 2, 0.029 eV
C -1.517 -0.441 2.020
O -1.355 0.126 0.730
C -0.081 -0.107 0.192
C 0.961 0.609 0.967
N 1.773 1.178 1.563
C -0.096 0.373 -1.251
C 1.226 0.195 -1.965
Cl 1.671 -1.534 -2.092
H -0.816 -0.003 2.734
H -2.533 -0.222 2.330
H -1.370 -1.523 1.987
H 0.166 -1.174 0.228
H -0.357 1.432 -1.257
H -0.883 -0.173 -1.768
H 1.170 0.575 -2.979
H 2.040 0.688 -1.441

16
CO[C@H](C#N)CCCl conformer 3, 0.054 eV
C -1.591 0.770 1.597
O -0.353 0.650 0.915
C -0.498 0.192 -0.402
C -1.029 -1.194 -0.423
N -1.439 -2.275 -0.424
C 0.858 0.266 -1.089
C 1.900 -0.577 -0.382
Cl 3.462 -0.451 -1.234
H -2.079 -0.201 1.699
H -1.367 1.168 2.581
H -2.258 1.456 1.068
H -1.216 0.815 -0.947
H 1.169 1.309 -1.096
H 0.752 -0.064 -2.122
H 2.061 -0.237 0.635
H 1.627 -1.628 -0.374

16
CO[C@H](C#N)CCCl conformer 4, 0.071 eV
C 1.848 1.282 0.553
O 0.875 0.256 0.662
C -0.249 0.480 -0.147
C -0.986 1.690 0.285
N -1.556 2.636 0.629
C -1.154 -0.741 -0.063
C -0.433 -1.974 -0.566
Cl -1.531 -3.378 -0.549
H 2.195 1.377 -0.479
H 1.446 2.241 0.888
H 2.676 0.994 1.191
H 0.061 0.648 -1.186
H -2.047 -0.561 -0.660
H -1.464 -0.881 0.971
H 0.416 -2.221 0.062
H -0.097 -1.848 -1.592